Computed bond dissociation enthalpies of CS(=O)C=CCO (isolated molecules, 298.15 K, machine-learned potential, ±1.8 kJ/mol)

| bond | radicals formed | bond dissociation enthalpy (kJ/mol) |
| --- | --- | --- |
| C-H | CS(=O)[C]=CCO + hydrogen atom, [H] | 446.3 |
| O-H | CS(=O)C=CC[O] + hydrogen atom, [H] | 441.1 |
| C-H | CS(=O)C=[C]CO + hydrogen atom, [H] | 434.5 |
| C-H | [CH2]S(=O)C=CCO + hydrogen atom, [H] | 427.6 |
| C-C | [CH]=CS(C)=O + [CH2]O | 409.7 |
| C-H | CS(=O)C=C[CH]O + hydrogen atom, [H] | 332.6 |
| C-O | [CH2]C=CS(C)=O + hydroxyl radical, [OH] | 332.2 |
| C-S | C[S]=O + [CH]=CCO | 273.8 |
| C-S | methyl radical, [CH3] + O=[S]C=CCO | 214.0 |